Distorted molecules, computed positions (Å) and forces (meV/Å, ±9). Atoms in the order of the SMILES, hydrogens last

C=C(C)CC(=O)C1CCC1:

Energy above the relaxed shape: 5898 meV

atom	x (Å)	y (Å)	z (Å)	Fx (meV/Å)	Fy (meV/Å)	Fz (meV/Å)
C1	0.632	2.432	-0.710	-4015	4764	-3406
C2	0.206	1.858	0.360	4429	-3164	3082
C3	-0.945	2.119	1.203	-2447	141	1062
C4	1.275	0.810	1.027	837	3048	-5262
C5	0.854	-0.660	0.831	493	8899	-1182
O6	0.906	-1.101	1.862	-96	-7842	8994
C7	0.335	-1.104	-0.369	-3124	-989	3252
C8	0.317	-2.478	-0.523	383	-4605	-304
C9	-0.903	-2.408	-1.403	3362	4225	-417
C10	-1.125	-1.108	-0.711	-1640	5006	-1702
H11	-0.366	3.211	-1.032	3275	-1669	49
H12	1.544	2.482	-1.321	-636	-587	658
H13	-0.810	2.658	2.217	514	-1172	-1553
H14	-1.445	1.113	1.397	263	1387	55
H15	-1.646	2.798	0.678	83	-562	106
H16	2.325	1.000	0.518	-1982	-327	433
H17	1.441	1.222	1.980	-156	-785	1764
H18	0.820	-0.570	-0.940	4676	4639	-7036
H19	1.036	-2.954	-1.050	3085	-1172	-1407
H20	0.323	-2.991	0.431	-1031	-168	193
H21	-1.414	-3.171	-1.207	-5222	-5751	586
H22	-0.570	-2.264	-2.424	-328	-176	-127
H23	-1.628	-1.012	0.190	-1560	-1015	1686
H24	-1.514	-0.124	-1.251	836	-2124	477

CN(/C=C\CCO)Cc1cccs1:

Energy above the relaxed shape: 432 meV

atom	x (Å)	y (Å)	z (Å)	Fx (meV/Å)	Fy (meV/Å)	Fz (meV/Å)
C1	0.583	-1.121	-0.802	387	400	-1864
N2	-0.428	-0.092	-0.999	885	320	19
C3	-1.319	0.206	-0.011	-525	-1295	2161
C4	-1.646	-0.452	1.164	570	1373	-1819
C5	-1.119	-1.707	1.739	-1422	-1067	1098
C6	-2.047	-2.884	1.359	922	-898	-630
O7	-2.044	-3.093	-0.069	-522	1095	294
C8	0.030	1.060	-1.759	562	-1441	-2189
C9	1.168	1.808	-1.166	780	528	378
C10	1.379	2.128	0.156	49	-194	-1576
C11	2.554	2.853	0.345	1607	1584	2048
C12	3.276	3.138	-0.786	-2404	-1632	86
S13	2.479	2.419	-2.128	-310	-101	-123
H14	0.072	-2.045	-0.636	-54	-634	143
H15	1.326	-0.926	-0.033	-74	231	274
H16	1.130	-1.170	-1.786	-413	-210	999
H17	-1.857	1.103	-0.210	-463	516	-117
H18	-2.471	0.014	1.674	-149	25	224
H19	-1.142	-1.674	2.843	50	236	-334
H20	-0.128	-1.970	1.469	840	-31	-378
H21	-1.677	-3.854	1.746	-87	627	62
H22	-3.058	-2.747	1.730	-179	216	28
H23	-2.359	-2.240	-0.438	270	-747	137
H24	-0.823	1.679	-1.966	-384	483	101
H25	0.347	0.664	-2.793	-340	572	1381
H26	0.709	1.844	0.909	-743	-308	1002
H27	2.882	3.242	1.354	-435	-591	-1290
H28	4.159	3.654	-0.916	1584	944	-115

C=C(C)/C=C\[C@H]1C[C@H]1P(C)C:

Energy above the relaxed shape: 1771 meV

atom	x (Å)	y (Å)	z (Å)	Fx (meV/Å)	Fy (meV/Å)	Fz (meV/Å)
C1	0.201	2.587	0.252	-1018	-3277	715
C2	-0.023	2.249	1.540	-1002	-3130	-1190
C3	0.008	3.140	2.698	2007	3934	-1158
C4	-0.465	0.797	1.894	-1466	3486	1977
C5	0.013	-0.336	1.444	203	-1433	117
C6	1.065	-0.501	0.463	2437	4018	-379
C7	1.717	-1.786	0.210	24	-1890	2224
C8	0.866	-1.163	-0.816	-4308	-3755	825
P9	-0.895	-2.048	-1.035	2104	1245	-1515
C10	-1.679	-0.579	-1.838	1213	955	2047
C11	-0.480	-2.919	-2.656	1096	-1539	1143
H12	0.058	1.859	-0.580	203	606	912
H13	0.420	3.541	0.001	769	2903	-755
H14	0.304	4.260	2.226	-731	-2725	1538
H15	0.832	2.864	3.389	-770	183	-165
H16	-0.950	3.269	3.185	-64	-242	254
H17	-1.261	0.815	2.747	1481	-327	-1593
H18	-0.328	-1.261	1.887	-338	-104	22
H19	1.731	0.413	0.315	-925	-1146	591
H20	2.757	-1.867	0.071	1100	378	-300
H21	1.403	-2.560	0.949	-268	248	-1208
H22	1.324	-0.931	-1.696	1062	1152	-2162
H23	-2.590	-0.863	-2.243	-1725	-480	-972
H24	-1.906	0.158	-1.013	374	-459	-997
H25	-1.007	-0.173	-2.600	-247	115	196
H26	0.071	-2.360	-3.426	-474	278	327
H27	0.254	-3.749	-2.343	-1218	863	-568
H28	-1.397	-3.376	-3.065	483	145	72

CC#CC[C@H](C)OC(=O)CCC#N:

Energy above the relaxed shape: 1538 meV

atom	x (Å)	y (Å)	z (Å)	Fx (meV/Å)	Fy (meV/Å)	Fz (meV/Å)
C1	-3.367	-1.111	-0.613	1447	-755	-1022
C2	-2.210	-0.438	-1.241	956	966	236
C3	-1.222	0.154	-1.646	-1700	-442	692
C4	-0.142	0.969	-2.124	260	4023	-720
C5	0.773	1.602	-1.058	-654	-3790	937
C6	1.940	2.348	-1.491	433	-1385	-3173
O7	1.311	0.354	-0.367	-1211	1041	2340
C8	0.857	0.185	0.953	711	681	-880
O9	0.138	0.947	1.569	706	-786	-904
C10	1.474	-1.082	1.560	-1746	-598	-4151
C11	0.669	-1.606	2.644	2595	1264	6161
C12	-0.635	-2.081	2.399	-790	-578	-559
N13	-1.671	-2.523	2.150	-339	-46	1
H14	-3.787	-1.704	-1.460	-392	281	1178
H15	-2.962	-1.745	0.189	-335	-169	-398
H16	-4.025	-0.411	-0.132	-510	274	-288
H17	-0.480	1.983	-2.676	154	-2468	625
H18	0.494	0.423	-2.766	625	-556	-1034
H19	0.176	2.149	-0.385	-643	463	1102
H20	2.520	2.699	-0.709	1057	532	1571
H21	1.552	3.181	-2.042	216	627	-587
H22	2.556	1.662	-2.167	-607	1209	785
H23	2.495	-0.954	1.742	1378	355	667
H24	1.402	-1.847	0.756	439	557	76
H25	1.324	-2.358	3.281	-1601	1008	-1435
H26	0.620	-0.708	3.415	-447	-1713	-1221